Calculated positions (Å), relaxed molecules. Atoms in the order of the SMILES, hydrogens last

atom	x (Å)	y (Å)	z (Å)
F1	2.377	-0.566	0.341
C2	1.271	0.005	-0.141
N3	1.453	0.939	-1.034
C4	0.351	1.522	-1.527
C5	-0.930	1.174	-1.135
C6	-1.079	0.172	-0.182
C7	0.044	-0.448	0.345
C8	-0.037	-1.522	1.374
Cl9	0.110	-0.842	3.028
H10	0.517	2.294	-2.266
H11	-1.787	1.672	-1.562
H12	-2.061	-0.130	0.157
H13	-0.995	-2.028	1.333
H14	0.768	-2.241	1.267

Bonds of each atom but hydrogen, with their lengths:
F1: C2 1.335
C2: F1 1.335, N3 1.305, C7 1.395
N3: C2 1.305, C4 1.341
C4: N3 1.341, C5 1.384, H10 1.082
C5: C4 1.384, C6 1.391, H11 1.079
C6: C5 1.391, C7 1.387, H12 1.082
C7: C2 1.395, C6 1.387, C8 1.490
C8: C7 1.490, Cl9 1.794, H13 1.084, H14 1.085
Cl9: C8 1.794

Aromatic bonds: C2:N3, C2:C7, N3:C4, C4:C5, C5:C6, C6:C7

SMILES: Fc1ncccc1CCl


atom	x (Å)	y (Å)	z (Å)
N1	1.158	1.664	-0.947
C2	0.116	1.023	-0.152
C3	-1.248	1.368	-0.729
C4	-2.366	0.776	0.117
C5	-2.099	-0.666	0.431
C6	-0.900	-1.233	0.281
C7	0.331	-0.489	-0.171
C8	1.487	-0.884	0.710
C9	2.404	-1.960	0.342
O10	2.804	-0.590	0.227
H11	1.133	2.666	-0.820
H12	2.074	1.339	-0.664
H13	0.126	1.339	0.903
H14	-1.293	0.975	-1.747
H15	-1.351	2.453	-0.798
H16	-3.322	0.866	-0.402
H17	-2.475	1.337	1.051
H18	-2.925	-1.268	0.789
H19	-0.776	-2.286	0.507
H20	0.586	-0.776	-1.198
H21	1.358	-0.670	1.768
H22	2.259	-2.467	-0.604
H23	2.921	-2.519	1.111

Bonds of each atom but hydrogen, with their lengths:
N1: C2 1.459, H11 1.010, H12 1.012
C2: N1 1.459, C3 1.521, C7 1.527, H13 1.101
C3: C2 1.521, C4 1.522, H14 1.092, H15 1.092
C4: C3 1.522, C5 1.500, H16 1.092, H17 1.095
C5: C4 1.500, C6 1.335, H18 1.083
C6: C5 1.335, C7 1.508, H19 1.084
C7: C2 1.527, C6 1.508, C8 1.506, H20 1.096
C8: C7 1.506, C9 1.461, O10 1.433, H21 1.087
C9: C8 1.461, O10 1.432, H22 1.083, H23 1.082
O10: C8 1.433, C9 1.432

Double bond: C5=C6

SMILES: N[C@H]1CCC=C[C@@H]1[C@H]1CO1


atom	x (Å)	y (Å)	z (Å)
O1	-0.991	1.625	-0.409
B2	-1.208	0.638	0.492
O3	-2.042	0.953	1.525
C4	-0.557	-0.794	0.389
C5	0.655	-1.073	-0.112
C6	1.571	-0.033	-0.681
F7	1.076	0.414	-1.920
H8	-0.456	1.347	-1.157
H9	-2.142	0.240	2.153
H10	-1.123	-1.641	0.766
H11	1.013	-2.095	-0.133
H12	1.636	0.846	-0.043
H13	2.567	-0.425	-0.869

Bonds of each atom but hydrogen, with their lengths:
O1: B2 1.354, H8 0.961
B2: O1 1.354, O3 1.365, C4 1.576
O3: B2 1.365, H9 0.955
C4: B2 1.576, C5 1.341, H10 1.086
C5: C4 1.341, C6 1.498, H11 1.083
C6: C5 1.498, F7 1.407, H12 1.088, H13 1.087
F7: C6 1.407

Double bond: C4=C5

SMILES: OB(O)/C=C\CF


atom	x (Å)	y (Å)	z (Å)
O1	0.637	0.711	-1.800
C2	0.464	1.420	-0.842
C3	1.463	2.440	-0.356
C4	2.222	3.043	-1.507
F5	3.225	3.822	-1.024
F6	1.397	3.852	-2.222
O7	-0.616	1.390	-0.055
C8	-1.588	0.361	-0.366
C9	-1.222	-0.936	0.290
C10	-0.551	-1.930	-0.420
C11	-0.192	-3.117	0.210
C12	-0.498	-3.316	1.552
C13	-1.168	-2.327	2.265
C14	-1.530	-1.143	1.634
H15	0.975	3.226	0.214
H16	2.169	1.926	0.297
H17	2.645	2.307	-2.186
H18	-2.520	0.754	0.032
H19	-1.656	0.260	-1.446
H20	-0.301	-1.763	-1.459
H21	0.327	-3.885	-0.345
H22	-0.218	-4.238	2.040
H23	-1.413	-2.479	3.306
H24	-2.054	-0.373	2.185

Bonds of each atom but hydrogen, with their lengths:
O1: C2 1.204
C2: O1 1.204, C3 1.508, O7 1.337
C3: C2 1.508, C4 1.505, H15 1.087, H16 1.090
C4: C3 1.505, F5 1.359, F6 1.359, H17 1.087
F5: C4 1.359
F6: C4 1.359
O7: C2 1.337, C8 1.449
C8: O7 1.449, C9 1.499, H18 1.087, H19 1.087
C9: C8 1.499, C10 1.394, C14 1.394
C10: C9 1.394, C11 1.391, H20 1.082
C11: C10 1.391, C12 1.391, H21 1.080
C12: C11 1.391, C13 1.391, H22 1.080
C13: C12 1.391, C14 1.390, H23 1.080
C14: C9 1.394, C13 1.390, H24 1.082

Double bond: O1=C2
Aromatic bonds: C9:C10, C9:C14, C10:C11, C11:C12, C12:C13, C13:C14

SMILES: O=C(CC(F)F)OCc1ccccc1